**Enthalpies of isomers, computed (isolated molecules, 298.15 K, from a machine-learned potential, ±0.8 kJ/mol)**

C9H12O2:

isomer,relative enthalpy (kJ/mol)
C=C/C=C(\C(=O)O)C1CCC1,2
C=C/C=C(/C(=O)O)C1CCC1,0

C6H9FO:

isomer,relative enthalpy (kJ/mol)
C=C/C=C\[C@H](O)CF,6
C=C/C=C/[C@H](O)CF,0

C6H15NOSi:

isomer,relative enthalpy (kJ/mol)
C[Si](C)(C)CO/C=C/N,11
C[Si](C)(C)CO/C=C\N,0

C7H9FO3:

isomer,relative enthalpy (kJ/mol)
C=C[C@H](O/C=C/F)OC(C)=O,4
C=C[C@H](O/C=C\F)OC(C)=O,0